# Calculated conformers (gas phase, atoms numbered as in the SMILES, hydrogens last, from a machine-learned potential, ±0.4 kJ/mol)

## CS[C@H]1C[C@@H](c2ccccc2)OC1=O

| conformer | shape | energy above the lowest (kJ/mol) |
| --- | --- | --- |
| 1 | C1-S2-C3-C4 173°; C4-C5-C6-C7 79° | 0.0 |
| 2 | C1-S2-C3-C4 -69°; C4-C5-C6-C7 -96° | 1.6 |
| 3 | C1-S2-C3-C4 62°; C4-C5-C6-C7 -94° | 6.6 |

## COC(=O)[C@H]1CC[C@H](COc2cnns2)C[C@](NO)(OC)C1

| conformer | shape | energy above the lowest (kJ/mol) |
| --- | --- | --- |
| 1 | C1-O2-C3-O4 1°; O2-C3-C5-C6 57°; C7-C8-C9-O10 177°; C8-C9-O10-C11 179°; C9-O10-C11-C12 177°; hydrogen bond N18-H···O4 2.27 Å; hydrogen bond O19-H···O20 2.14 Å | 0.0 |
| 2 | C1-O2-C3-O4 0°; O2-C3-C5-C6 -41°; C7-C8-C9-O10 62°; C8-C9-O10-C11 -178°; C9-O10-C11-C12 0° | 3.5 |
| 3 | C1-O2-C3-O4 -2°; O2-C3-C5-C6 155°; C7-C8-C9-O10 62°; C8-C9-O10-C11 -179°; C9-O10-C11-C12 0° | 4.0 |
| 4 | C1-O2-C3-O4 0°; O2-C3-C5-C6 -32°; C7-C8-C9-O10 -63°; C8-C9-O10-C11 -179°; C9-O10-C11-C12 0° | 4.7 |
| 5 | C1-O2-C3-O4 1°; O2-C3-C5-C6 -74°; C7-C8-C9-O10 63°; C8-C9-O10-C11 -178°; C9-O10-C11-C12 1° | 6.0 |

## COC(=O)[C@H]1CC[C@H](COc2cnns2)C[C@@](NO)(OC)C1

| conformer | shape | energy above the lowest (kJ/mol) |
| --- | --- | --- |
| 1 | C1-O2-C3-O4 2°; O2-C3-C5-C6 79°; C7-C8-C9-O10 -63°; C8-C9-O10-C11 -179°; C9-O10-C11-C12 -179° | 0.0 |
| 2 | C1-O2-C3-O4 -1°; O2-C3-C5-C6 -66°; C7-C8-C9-O10 60°; C8-C9-O10-C11 -179°; C9-O10-C11-C12 -1° | 0.7 |
| 3 | C1-O2-C3-O4 1°; O2-C3-C5-C6 74°; C7-C8-C9-O10 60°; C8-C9-O10-C11 79°; C9-O10-C11-C12 -174° | 4.2 |
| 4 | C1-O2-C3-O4 0°; O2-C3-C5-C6 177°; C7-C8-C9-O10 62°; C8-C9-O10-C11 78°; C9-O10-C11-C12 1° | 4.2 |
| 5 | C1-O2-C3-O4 0°; O2-C3-C5-C6 -70°; C7-C8-C9-O10 -64°; C8-C9-O10-C11 -180°; C9-O10-C11-C12 -179° | 8.5 |

## COC(=O)[C@H]1CC[C@@H](COc2cnns2)C[C@](NO)(OC)C1

| conformer | shape | energy above the lowest (kJ/mol) |
| --- | --- | --- |
| 1 | C1-O2-C3-O4 1°; O2-C3-C5-C6 89°; C7-C8-C9-O10 -64°; C8-C9-O10-C11 180°; C9-O10-C11-C12 0° | 0.0 |
| 2 | C1-O2-C3-O4 -1°; O2-C3-C5-C6 166°; C7-C8-C9-O10 -56°; C8-C9-O10-C11 180°; C9-O10-C11-C12 0° | 1.0 |
| 3 | C1-O2-C3-O4 2°; O2-C3-C5-C6 71°; C7-C8-C9-O10 -56°; C8-C9-O10-C11 -75°; C9-O10-C11-C12 -3°; hydrogen bond O19-H···O20 2.12 Å | 1.4 |
| 4 | C1-O2-C3-O4 -1°; O2-C3-C5-C6 159°; C7-C8-C9-O10 -176°; C8-C9-O10-C11 -178°; C9-O10-C11-C12 179° | 1.5 |
| 5 | C1-O2-C3-O4 0°; O2-C3-C5-C6 -67°; C7-C8-C9-O10 -168°; C8-C9-O10-C11 -176°; C9-O10-C11-C12 1° | 2.7 |

## C#C[C@H]1CC[C@H](CC#N)C1=O

| conformer | shape | energy above the lowest (kJ/mol) |
| --- | --- | --- |
| 1 | C5-C6-C7-C8 -53° | 0.0 |
| 2 | C5-C6-C7-C8 64° | 0.3 |
| 3 | C5-C6-C7-C8 -49° | 3.0 |
| 4 | C5-C6-C7-C8 66° | 5.0 |
| 5 | C5-C6-C7-C8 167° | 10.9 |

## O[C@H](Cl)Cc1cccs1

| conformer | shape | energy above the lowest (kJ/mol) |
| --- | --- | --- |
| 1 | H10-O1-C2-Cl3 75°; O1-C2-C4-C5 52°; C2-C4-C5-C6 -89° | 0.0 |
| 2 | H10-O1-C2-Cl3 -58°; O1-C2-C4-C5 -175°; C2-C4-C5-C6 -103° | 4.5 |
| 3 | H10-O1-C2-Cl3 -66°; O1-C2-C4-C5 -69°; C2-C4-C5-C6 80° | 4.7 |
| 4 | H10-O1-C2-Cl3 176°; O1-C2-C4-C5 -64°; C2-C4-C5-C6 -91° | 14.5 |